**Computed enthalpies of homolysis (gas phase, 298.15 K, some bonds left out, from a machine-learned potential, ±0.02 eV)**

**COC(=O)C(N)[N+](=O)[O-]**

{"bond": "C-N", "radicals_formed": "COC(=O)[CH]N + O=[N+][O-]", "enthalpy_of_homolysis_ev": 1.810}
{"bond": "C-C", "radicals_formed": "CO[C]=O + N[CH][N+](=O)[O-]", "enthalpy_of_homolysis_ev": 3.214}
{"bond": "C-H", "radicals_formed": "COC(=O)[C](N)[N+](=O)[O-] + [H] (hydrogen atom)", "enthalpy_of_homolysis_ev": 3.541}
{"bond": "C-N", "radicals_formed": "COC(=O)[CH][N+](=O)[O-] + [NH2] (amino radical)", "enthalpy_of_homolysis_ev": 3.924}
{"bond": "C-O", "radicals_formed": "[CH3] (methyl radical) + NC(C([O])=O)[N+](=O)[O-]", "enthalpy_of_homolysis_ev": 3.993}
{"bond": "C-H", "radicals_formed": "[CH2]OC(=O)C(N)[N+](=O)[O-] + [H] (hydrogen atom)", "enthalpy_of_homolysis_ev": 4.357}
{"bond": "C-O", "radicals_formed": "C[O] (methoxy radical) + NC([C]=O)[N+](=O)[O-]", "enthalpy_of_homolysis_ev": 4.445}
{"bond": "N-H", "radicals_formed": "COC(=O)C([NH])[N+](=O)[O-] + [H] (hydrogen atom)", "enthalpy_of_homolysis_ev": 4.575}

**COC(=O)COC(=O)C(N)C#N**

{"bond": "C-C", "radicals_formed": "COC(=O)CO[C]=O + N#C[CH]N", "enthalpy_of_homolysis_ev": 3.230}
{"bond": "C-N", "radicals_formed": "COC(=O)COC(=O)[CH]C#N + [NH2] (amino radical)", "enthalpy_of_homolysis_ev": 3.264}
{"bond": "C-H", "radicals_formed": "COC(=O)COC(=O)[C](N)C#N + [H] (hydrogen atom)", "enthalpy_of_homolysis_ev": 3.278}
{"bond": "C-O", "radicals_formed": "[CH3] (methyl radical) + N#CC(N)C(=O)OCC([O])=O", "enthalpy_of_homolysis_ev": 3.946}
{"bond": "C-C", "radicals_formed": "CO[C]=O + [CH2]OC(=O)C(N)C#N", "enthalpy_of_homolysis_ev": 3.978}
{"bond": "C-C", "radicals_formed": "COC(=O)COC(=O)[CH]N + [C]#N", "enthalpy_of_homolysis_ev": 4.129}
{"bond": "C-H", "radicals_formed": "COC(=O)[CH]OC(=O)C(N)C#N + [H] (hydrogen atom)", "enthalpy_of_homolysis_ev": 4.141}
{"bond": "C-O", "radicals_formed": "C[O] (methoxy radical) + N#CC(N)C(=O)OC[C]=O", "enthalpy_of_homolysis_ev": 4.392}
{"bond": "C-O", "radicals_formed": "COC(=O)C[O] + N#CC(N)[C]=O", "enthalpy_of_homolysis_ev": 4.456}
{"bond": "N-H", "radicals_formed": "COC(=O)COC(=O)C([NH])C#N + [H] (hydrogen atom)", "enthalpy_of_homolysis_ev": 4.464}

**COC(=O)COC(=O)C(N)C(=O)O**

{"bond": "C-C", "radicals_formed": "COC(=O)COC(=O)[CH]N + O=[C]O", "enthalpy_of_homolysis_ev": 3.032}
{"bond": "C-H", "radicals_formed": "COC(=O)COC(=O)[C](N)C(=O)O + [H] (hydrogen atom)", "enthalpy_of_homolysis_ev": 3.034}
{"bond": "C-C", "radicals_formed": "COC(=O)CO[C]=O + N[CH]C(=O)O", "enthalpy_of_homolysis_ev": 3.117}
{"bond": "C-N", "radicals_formed": "COC(=O)COC(=O)[CH]C(=O)O + [NH2] (amino radical)", "enthalpy_of_homolysis_ev": 3.403}
{"bond": "C-O", "radicals_formed": "[CH2]C(=O)OC + NC(C([O])=O)C(=O)O", "enthalpy_of_homolysis_ev": 3.641}
{"bond": "C-O", "radicals_formed": "[CH3] (methyl radical) + NC(C(=O)O)C(=O)OCC([O])=O", "enthalpy_of_homolysis_ev": 3.862}
{"bond": "C-C", "radicals_formed": "CO[C]=O + [CH2]OC(=O)C(N)C(=O)O", "enthalpy_of_homolysis_ev": 3.933}
{"bond": "C-H", "radicals_formed": "COC(=O)[CH]OC(=O)C(N)C(=O)O + [H] (hydrogen atom)", "enthalpy_of_homolysis_ev": 4.070}
{"bond": "C-O", "radicals_formed": "C[O] (methoxy radical) + NC(C(=O)O)C(=O)OC[C]=O", "enthalpy_of_homolysis_ev": 4.315}
{"bond": "C-H", "radicals_formed": "[CH2]OC(=O)COC(=O)C(N)C(=O)O + [H] (hydrogen atom)", "enthalpy_of_homolysis_ev": 4.341}
{"bond": "C-O", "radicals_formed": "COC(=O)C[O] + NC([C]=O)C(=O)O", "enthalpy_of_homolysis_ev": 4.392}
{"bond": "N-H", "radicals_formed": "COC(=O)COC(=O)C([NH])C(=O)O + [H] (hydrogen atom)", "enthalpy_of_homolysis_ev": 4.476}
{"bond": "C-O", "radicals_formed": "COC(=O)COC(=O)C(N)[C]=O + [OH] (hydroxyl radical)", "enthalpy_of_homolysis_ev": 4.713}
{"bond": "O-H", "radicals_formed": "COC(=O)COC(=O)C(N)C([O])=O + [H] (hydrogen atom)", "enthalpy_of_homolysis_ev": 4.810}

**COC(=O)COC(=O)C(N)C(C)(C)C**

{"bond": "C-C", "radicals_formed": "COC(=O)COC(=O)[CH]N + C[C](C)C (tert-butyl radical)", "enthalpy_of_homolysis_ev": 2.926}
{"bond": "C-N", "radicals_formed": "COC(=O)COC(=O)[CH]C(C)(C)C + [NH2] (amino radical)", "enthalpy_of_homolysis_ev": 3.506}
{"bond": "C-H", "radicals_formed": "COC(=O)COC(=O)[C](N)C(C)(C)C + [H] (hydrogen atom)", "enthalpy_of_homolysis_ev": 3.516}
{"bond": "C-C", "radicals_formed": "COC(=O)COC(=O)C(N)[C](C)C + [CH3] (methyl radical)", "enthalpy_of_homolysis_ev": 3.753}
{"bond": "C-C", "radicals_formed": "COC(=O)CO[C]=O + CC(C)(C)[CH]N", "enthalpy_of_homolysis_ev": 3.830}
{"bond": "C-O", "radicals_formed": "[CH3] (methyl radical) + CC(C)(C)C(N)C(=O)OCC([O])=O", "enthalpy_of_homolysis_ev": 3.897}
{"bond": "C-C", "radicals_formed": "CO[C]=O + [CH2]OC(=O)C(N)C(C)(C)C", "enthalpy_of_homolysis_ev": 3.958}
{"bond": "C-H", "radicals_formed": "COC(=O)[CH]OC(=O)C(N)C(C)(C)C + [H] (hydrogen atom)", "enthalpy_of_homolysis_ev": 4.050}
{"bond": "C-H", "radicals_formed": "[CH2]OC(=O)COC(=O)C(N)C(C)(C)C + [H] (hydrogen atom)", "enthalpy_of_homolysis_ev": 4.337}
{"bond": "C-O", "radicals_formed": "C[O] (methoxy radical) + CC(C)(C)C(N)C(=O)OC[C]=O", "enthalpy_of_homolysis_ev": 4.363}
{"bond": "C-O", "radicals_formed": "COC(=O)C[O] + CC(C)(C)C(N)[C]=O", "enthalpy_of_homolysis_ev": 4.391}
{"bond": "N-H", "radicals_formed": "COC(=O)COC(=O)C([NH])C(C)(C)C + [H] (hydrogen atom)", "enthalpy_of_homolysis_ev": 4.410}
{"bond": "C-H", "radicals_formed": "[CH2]C(C)(C)C(N)C(=O)OCC(=O)OC + [H] (hydrogen atom)", "enthalpy_of_homolysis_ev": 4.438}

**COC(=O)COC(=O)C(N)C(C)C**

{"bond": "C-C", "radicals_formed": "COC(=O)COC(=O)[CH]N + C[CH]C (isopropyl radical)", "enthalpy_of_homolysis_ev": 3.000}
{"bond": "C-H", "radicals_formed": "COC(=O)COC(=O)[C](N)C(C)C + [H] (hydrogen atom)", "enthalpy_of_homolysis_ev": 3.470}
{"bond": "C-N", "radicals_formed": "COC(=O)COC(=O)[CH]C(C)C + [NH2] (amino radical)", "enthalpy_of_homolysis_ev": 3.544}
{"bond": "C-C", "radicals_formed": "COC(=O)CO[C]=O + CC(C)[CH]N", "enthalpy_of_homolysis_ev": 3.844}
{"bond": "C-C", "radicals_formed": "C[CH]C(N)C(=O)OCC(=O)OC + [CH3] (methyl radical)", "enthalpy_of_homolysis_ev": 3.849}
{"bond": "C-O", "radicals_formed": "[CH3] (methyl radical) + CC(C)C(N)C(=O)OCC([O])=O", "enthalpy_of_homolysis_ev": 3.894}
{"bond": "C-C", "radicals_formed": "CO[C]=O + [CH2]OC(=O)C(N)C(C)C", "enthalpy_of_homolysis_ev": 3.953}
{"bond": "C-H", "radicals_formed": "COC(=O)[CH]OC(=O)C(N)C(C)C + [H] (hydrogen atom)", "enthalpy_of_homolysis_ev": 4.041}
{"bond": "C-H", "radicals_formed": "COC(=O)COC(=O)C(N)[C](C)C + [H] (hydrogen atom)", "enthalpy_of_homolysis_ev": 4.196}
{"bond": "C-H", "radicals_formed": "[CH2]OC(=O)COC(=O)C(N)C(C)C + [H] (hydrogen atom)", "enthalpy_of_homolysis_ev": 4.311}
{"bond": "C-O", "radicals_formed": "C[O] (methoxy radical) + CC(C)C(N)C(=O)OC[C]=O", "enthalpy_of_homolysis_ev": 4.362}
{"bond": "N-H", "radicals_formed": "COC(=O)COC(=O)C([NH])C(C)C + [H] (hydrogen atom)", "enthalpy_of_homolysis_ev": 4.371}
{"bond": "C-O", "radicals_formed": "COC(=O)C[O] + CC(C)C(N)[C]=O", "enthalpy_of_homolysis_ev": 4.398}
{"bond": "C-H", "radicals_formed": "[CH2]C(C)C(N)C(=O)OCC(=O)OC + [H] (hydrogen atom)", "enthalpy_of_homolysis_ev": 4.403}

**COC(=O)COC(=O)C(N)C(F)(F)F**

{"bond": "C-C", "radicals_formed": "COC(=O)COC(=O)[CH]N + F[C](F)F", "enthalpy_of_homolysis_ev": 3.327}
{"bond": "C-H", "radicals_formed": "COC(=O)COC(=O)[C](N)C(F)(F)F + [H] (hydrogen atom)", "enthalpy_of_homolysis_ev": 3.538}
{"bond": "C-C", "radicals_formed": "COC(=O)CO[C]=O + N[CH]C(F)(F)F", "enthalpy_of_homolysis_ev": 3.613}
{"bond": "C-O", "radicals_formed": "[CH2]C(=O)OC + NC(C([O])=O)C(F)(F)F", "enthalpy_of_homolysis_ev": 3.682}
{"bond": "C-N", "radicals_formed": "COC(=O)COC(=O)[CH]C(F)(F)F + [NH2] (amino radical)", "enthalpy_of_homolysis_ev": 3.710}
{"bond": "C-O", "radicals_formed": "[CH3] (methyl radical) + NC(C(=O)OCC([O])=O)C(F)(F)F", "enthalpy_of_homolysis_ev": 3.922}
{"bond": "C-C", "radicals_formed": "CO[C]=O + [CH2]OC(=O)C(N)C(F)(F)F", "enthalpy_of_homolysis_ev": 3.949}
{"bond": "C-H", "radicals_formed": "COC(=O)[CH]OC(=O)C(N)C(F)(F)F + [H] (hydrogen atom)", "enthalpy_of_homolysis_ev": 4.091}
{"bond": "C-H", "radicals_formed": "[CH2]OC(=O)COC(=O)C(N)C(F)(F)F + [H] (hydrogen atom)", "enthalpy_of_homolysis_ev": 4.346}
{"bond": "C-O", "radicals_formed": "C[O] (methoxy radical) + NC(C(=O)OC[C]=O)C(F)(F)F", "enthalpy_of_homolysis_ev": 4.372}
{"bond": "C-O", "radicals_formed": "COC(=O)C[O] + NC([C]=O)C(F)(F)F", "enthalpy_of_homolysis_ev": 4.425}
{"bond": "N-H", "radicals_formed": "COC(=O)COC(=O)C([NH])C(F)(F)F + [H] (hydrogen atom)", "enthalpy_of_homolysis_ev": 4.492}
{"bond": "C-F", "radicals_formed": "COC(=O)COC(=O)C(N)[C](F)F + [F] (fluorine atom)", "enthalpy_of_homolysis_ev": 5.498}